Reaction thermochemistry, calculated (gas phase, 298.15 K, machine-learned potential, ±0.6 kcal/mol)

| reaction | type | ΔH (kcal/mol) | ΔG (kcal/mol) |
| --- | --- | --- | --- |
| O=Cc1coc(O)n1 + hydroxylamine, NO → ON=Cc1coc(O)n1 + water, O | oxime formation | -15.2 | -13.4 |
| O=Cc1cocn1 + nitric acid, O[N+](=O)[O-] → O=Cc1ncoc1[N+](=O)[O-] + water, O | nitration of the aromatic ring with nitric acid | -17.2 | -16.1 |
| O=Cc1nc(Br)co1 + hydroxylamine, NO → ON=Cc1nc(Br)co1 + water, O | oxime formation | -15.2 | -13.8 |